# Electron affinities of radicals (computed, gas phase, 298.15 K, ±1.9 kJ/mol)

{"radical": "[CH2]C(=O)NBCCF", "anion": "[CH2-]C(=O)NBCCF", "electron_affinity_kj_per_mol": 207}
{"radical": "CC(=O)[N]BCCF", "anion": "CC(=O)[N-]BCCF", "electron_affinity_kj_per_mol": 316}